**Computed bonds broken and formed (isolated molecules, 298.15 K, bond dissociation enthalpies in kcal/mol, ±0.5 kcal/mol)**

CNS(=O)(=O)CC(C)C + ClCl (chlorine) -> Cl (hydrogen chloride) + CNS(=O)(=O)CC(C)(C)Cl; broken H-C in CNS(=O)(=O)CC(C)C 94.9, Cl-Cl in ClCl (chlorine) 57.8; formed H-Cl in Cl (hydrogen chloride) 103.0, C-Cl in CNS(=O)(=O)CC(C)(C)Cl 80.8; ΔH 152.7 - 183.8 = -31.1 kcal/mol

CNS(=O)(=O)CCl + OO (hydrogen peroxide) -> O (water) + O=S(=O)(CCl)NCO; broken H-C in CNS(=O)(=O)CCl 95.9, O-O in OO (hydrogen peroxide) 50.1; formed H-O in O (water) 118.6, C-O in O=S(=O)(CCl)NCO 95.2; ΔH 146.0 - 213.8 = -67.8 kcal/mol

CNS(=O)(=O)CN + Cl (hydrogen chloride) -> CNS(=O)(=O)CCl + N (ammonia); broken C-N in CNS(=O)(=O)CN 89.6, Cl-H in Cl (hydrogen chloride) 103.0; formed C-Cl in CNS(=O)(=O)CCl 82.8, N-H in N (ammonia) 107.2; ΔH 192.6 - 190.0 = 2.6 kcal/mol